**Reaction enthalpies from bond strengths (computed, gas phase, 298.15 K, bond dissociation enthalpies in kcal/mol, machine-learned potential, ±0.5 kcal/mol)**

COC(=O)NCCO + hydrogen peroxide, OO → water, O + O=C(NCCO)OCO
Broken: H-C in COC(=O)NCCO 99.6, O-O in hydrogen peroxide, OO 50.1
Formed: H-O in water, O 118.6, C-O in O=C(NCCO)OCO 101.4
ΔH = 149.7 - 220.0 = -70.3 kcal/mol

3-isopropenylpyridine, C=C(C)c1cccnc1 + hydrogen, [H][H] → methane, C + 3-vinylpyridine, C=Cc1cccnc1
Broken: C-C in 3-isopropenylpyridine, C=C(C)c1cccnc1 93.6, H-H in hydrogen, [H][H] 104.1
Formed: C-H in methane, C 104.7, C-H in 3-vinylpyridine, C=Cc1cccnc1 103.4
ΔH = 197.7 - 208.1 = -10.4 kcal/mol

NCNc1nn[nH]n1 + hydrogen, [H][H] → Nc1nn[nH]n1 + methylamine, CN
Broken: N-C in NCNc1nn[nH]n1 76.5, H-H in hydrogen, [H][H] 104.1
Formed: N-H in Nc1nn[nH]n1 97.4, C-H in methylamine, CN 92.7
ΔH = 180.6 - 190.1 = -9.5 kcal/mol

C=CCSCOC + hydrogen peroxide, OO → C=C(O)CSCOC + water, O
Broken: C-H in C=CCSCOC 109.3, O-O in hydrogen peroxide, OO 50.1
Formed: C-O in C=C(O)CSCOC 109.4, H-O in water, O 118.6
ΔH = 159.4 - 228.0 = -68.6 kcal/mol